Reaction enthalpies from bond strengths (computed, isolated molecules, 298.15 K, bond dissociation enthalpies in kJ/mol, ±2 kJ/mol):

CC(C)(C)C1NC1Cl + chlorine, ClCl -> CC(C)(C)C1NC1(Cl)Cl + hydrogen chloride, Cl
Broken: C-H in CC(C)(C)C1NC1Cl 426.9, Cl-Cl in chlorine, ClCl 242.0
Formed: C-Cl in CC(C)(C)C1NC1(Cl)Cl 339.1, H-Cl in hydrogen chloride, Cl 431.1
ΔH = 668.9 - 770.2 = -101.3 kJ/mol